Proton affinities of CC(S)CCS(C)(=O)=O, computed (isolated molecules, 298.15 K, machine-learned potential, ±0.5 kcal/mol)

ion formed: atom | proton affinity (kcal/mol)
CC(S)CCS(C)(=O)=[OH+]: O | 203.9
CC([SH2+])CCS(C)(=O)=O: S | 200.7